# Bond strengths of FCCN=C=S, computed (isolated molecules, 298.15 K, machine-learned potential, ±0.4 kcal/mol)

bond	radicals formed	bond dissociation enthalpy (kcal/mol)
C-F	fluorine atom ([F]) + [CH2]CN=C=S	112.5
C-C	[CH2]F + [CH2]N=C=S	81.6
C-N	[CH2]CF + [N]=C=S	73.4
C-H	F[CH]CN=C=S + hydrogen atom ([H])	100.3
C-H	FC[CH]N=C=S + hydrogen atom ([H])	90.6